Geometry (computed, isolated molecules, Å, at the energy minimum)

35
C10H15N5O5
N 0.131 -2.794 1.220
N -1.673 4.434 -1.759
C 1.777 -0.594 -0.470
H 1.940 0.033 1.574
C 2.859 -1.836 1.482
C -0.545 -0.606 0.259
H -2.236 -0.909 2.414
H -1.124 1.041 1.293
N 0.030 0.120 -2.047
C -2.603 -0.351 1.547
N 0.101 3.053 -1.995
O -0.826 -3.260 1.815
H -3.138 -1.054 0.909
O 3.865 -2.081 0.878
H -1.420 0.764 -3.383
H 3.322 -2.909 2.945
O 0.885 -3.423 0.494
C -0.378 4.326 -1.796
H 0.557 1.153 -0.264
H -3.307 0.405 1.886
C 0.339 -1.315 1.340
C 1.774 -0.899 1.021
H 0.253 5.189 -1.676
H -1.990 0.546 -1.733
H 0.021 -1.079 2.351
N -1.557 0.293 0.764
H 2.633 0.005 -0.772
O -2.102 3.111 -1.950
O 2.589 -2.324 2.712
C -1.000 2.371 -2.082
H -1.049 -1.376 -0.332
C 0.451 0.129 -0.654
H 0.795 0.458 -2.618
H 1.781 -1.524 -1.039
C -1.155 0.902 -2.334
SMILES: CN[C@@H]1[C@@H]([N+](=O)[O-])[C@@H](C(=O)O)C[C@H]1NCc1ncno1

35
C10H15N5O5
C -0.618 0.916 -0.529
H 3.242 -1.902 -0.696
H -0.496 0.004 1.268
H -2.036 0.029 -1.859
H 0.033 -1.917 -0.835
N 2.554 1.316 3.120
N 1.300 0.119 4.571
O 2.941 0.332 -0.967
H -3.141 0.681 0.852
C -3.386 -0.255 0.351
O -0.537 -1.784 -3.853
H 1.053 -0.383 -3.074
H -0.242 1.550 -2.550
C -1.402 -0.304 -1.021
N -0.847 -2.021 -2.699
C 0.834 1.571 1.311
C -0.278 -1.193 -1.580
H -4.004 -0.021 -0.524
H -2.388 -1.904 -0.305
H 1.680 1.902 0.711
C 1.381 1.106 2.613
H 3.243 0.643 5.057
H 0.188 2.441 1.502
C 0.324 1.160 -1.704
O -1.647 -2.880 -2.351
C 2.446 0.685 4.335
C 0.848 -0.247 -2.013
H 1.134 1.851 -1.486
H -3.972 -0.857 1.041
O 2.378 -1.829 -1.122
O 0.568 0.402 3.410
H -1.270 1.777 -0.333
C 2.151 -0.513 -1.294
N 0.132 0.492 0.640
N -2.162 -0.969 0.012
SMILES: CN[C@@H]1[C@@H]([N+](=O)[O-])[C@H](C(=O)O)C[C@@H]1NCc1ncno1

35
C10H15N5O5
H -0.516 4.617 1.563
H 3.307 1.689 -0.357
C 0.697 -0.250 0.546
O 0.066 -2.666 -2.716
O -3.017 -2.090 0.964
H -2.275 1.405 -2.447
O 0.671 -3.777 -0.957
H -0.773 1.420 -0.644
H -1.959 -0.310 -2.700
N 2.084 0.160 0.339
H -0.696 -3.295 0.939
C 0.334 3.984 1.379
C 2.244 1.477 -0.261
C -0.660 -2.216 0.797
N 1.370 4.006 2.164
C -0.038 -0.469 -0.796
C -1.868 -1.633 1.500
H 0.687 -0.476 -1.621
H 1.807 1.473 -1.259
N -1.088 0.517 -0.981
C -1.517 0.629 -2.367
H 1.473 -2.209 0.977
H -3.734 -1.682 1.465
O -1.836 -0.889 2.442
H -1.685 -1.871 -1.124
C -0.692 -1.865 -0.686
O 2.225 3.059 1.584
N 0.083 -2.862 -1.511
C 0.636 -1.585 1.287
C 1.592 2.581 0.510
H 2.579 0.128 1.222
N 0.419 3.107 0.324
H 0.654 -1.462 2.367
H 0.119 0.489 1.114
H -0.694 0.863 -3.054
SMILES: CN[C@@H]1[C@@H]([N+](=O)[O-])[C@H](C(=O)O)C[C@H]1NCc1ncno1